Distorted molecules, calculated positions (Å) and forces (eV/Å, ±0.009). Atoms in the order of the SMILES, hydrogens last

C[Si](C)(C)CCCc1ccc(Cl)cc1:

Energy above the relaxed shape: 1.407 eV

Positions:
C1 -1.806 -3.208 1.198
Si2 -0.334 -1.806 1.512
C3 -0.902 -0.596 2.821
C4 1.192 -2.776 2.019
C5 -0.007 -1.007 -0.130
C6 -1.257 -0.247 -0.689
C7 -0.935 0.462 -2.016
C8 0.127 1.640 -1.820
C9 -0.285 2.849 -1.171
C10 0.568 3.822 -0.899
C11 1.896 3.635 -1.286
Cl12 3.058 4.907 -0.930
C13 2.362 2.511 -1.999
C14 1.463 1.476 -2.187
H15 -1.956 -3.676 2.125
H16 -2.715 -2.656 0.925
H17 -1.504 -3.885 0.466
H18 -1.813 -0.224 2.444
H19 -0.111 0.123 2.842
H20 -1.029 -1.092 3.803
H21 1.981 -2.076 2.123
H22 0.999 -3.251 2.984
H23 1.549 -3.527 1.294
H24 0.335 -1.761 -0.769
H25 0.861 -0.321 0.022
H26 -1.624 0.372 0.068
H27 -2.047 -0.947 -0.917
H28 -1.876 1.019 -2.403
H29 -0.458 -0.123 -2.779
H30 -1.335 2.920 -0.865
H31 0.283 4.724 -0.523
H32 3.455 2.331 -2.245
H33 1.661 0.518 -2.693

Forces:
C1 1.099 3.783 0.577
Si2 -1.493 -2.749 -0.440
C3 1.017 -1.858 0.133
C4 -0.683 -0.412 -0.214
C5 -0.573 2.012 1.209
C6 1.953 -1.696 -1.735
C7 -0.040 3.921 0.635
C8 -1.414 -0.367 0.839
C9 -2.282 -3.500 -0.887
C10 2.950 -0.207 -0.959
C11 1.426 0.057 -0.721
Cl12 -0.342 -0.286 -0.089
C13 1.326 0.031 0.899
C14 -1.549 -0.658 -0.620
H15 -0.317 -0.838 1.212
H16 0.135 -0.364 -0.091
H17 0.356 -1.083 -1.232
H18 -1.097 0.867 -0.051
H19 0.178 0.883 0.370
H20 0.021 0.435 -0.566
H21 0.980 0.666 0.367
H22 0.201 -0.060 -0.091
H23 -0.459 0.237 0.257
H24 0.387 -1.162 -1.223
H25 -0.629 -0.169 -0.262
H26 -0.550 1.485 0.859
H27 -0.231 -0.474 0.120
H28 1.400 -1.267 0.316
H29 -0.426 -0.900 -0.259
H30 0.344 0.084 -0.212
H31 -0.685 2.214 1.277
H32 -1.560 0.719 0.316
H33 0.556 0.656 0.266

CC(=O)/C=C/[S@](C)=O:

Energy above the relaxed shape: 0.266 eV

Positions:
C1 0.749 -0.612 2.894
C2 0.628 0.359 1.753
O3 0.674 1.561 1.911
C4 0.450 -0.242 0.398
C5 0.367 0.533 -0.683
S6 0.237 -0.213 -2.282
C7 -1.317 0.576 -2.599
O8 -0.003 -1.658 -2.082
H9 1.598 -1.274 2.723
H10 -0.142 -1.240 2.938
H11 0.875 -0.075 3.828
H12 0.389 -1.317 0.288
H13 0.448 1.612 -0.631
H14 -1.611 0.174 -3.686
H15 -2.080 0.228 -1.960
H16 -1.234 1.623 -2.715

Forces:
C1 0.000 0.008 -0.007
C2 -0.044 -0.085 -0.009
O3 0.007 0.072 0.009
C4 -0.001 0.085 0.024
C5 0.345 -0.160 0.177
S6 0.256 0.048 0.443
C7 -0.560 -1.811 -4.120
O8 -0.057 0.132 -0.065
H9 0.000 0.000 0.003
H10 0.000 0.002 0.000
H11 0.000 -0.004 0.001
H12 0.018 -0.023 -0.001
H13 -0.010 -0.005 -0.011
H14 0.580 0.806 2.193
H15 -0.699 -0.177 1.070
H16 0.163 1.111 0.290

CO/N=C\C=C\B(O)O:

Energy above the relaxed shape: 1.061 eV

Positions:
C1 -3.302 -1.542 0.533
O2 -1.973 -0.958 0.405
N3 -1.440 -0.590 1.603
C4 -0.324 -0.033 1.402
C5 0.454 0.205 0.168
C6 1.684 0.851 0.173
B7 2.402 1.149 -1.167
O8 2.046 0.808 -2.328
O9 3.626 1.811 -0.992
H10 -3.650 -1.798 -0.352
H11 -3.121 -2.482 1.159
H12 -3.926 -0.889 1.058
H13 0.185 0.327 2.312
H14 -0.062 -0.111 -0.747
H15 2.028 1.176 1.086
H16 1.289 0.288 -2.371
H17 4.047 1.874 -1.921

Forces:
C1 4.035 -1.115 5.197
O2 -1.407 -0.519 -1.730
N3 -1.057 -0.262 0.169
C4 2.797 1.235 0.750
C5 0.376 0.596 0.171
C6 -3.533 -1.801 -2.000
B7 3.253 1.933 5.246
O8 0.090 -0.301 -4.548
O9 0.145 -0.262 -2.831
H10 -1.257 -0.861 -4.220
H11 -0.702 1.120 -0.767
H12 -0.989 0.998 0.695
H13 -0.437 -0.316 -0.321
H14 0.471 0.098 0.204
H15 0.977 0.652 1.908
H16 -1.911 -1.218 -0.284
H17 -0.848 0.023 2.360

Cc1ccc(CO/C=C/CCl)cc1:

Energy above the relaxed shape: 0.519 eV

Positions:
C1 -3.209 2.270 -1.051
C2 -2.255 1.266 -0.457
C3 -1.607 1.514 0.753
C4 -0.802 0.508 1.312
C5 -0.609 -0.691 0.712
C6 0.278 -1.739 1.292
O7 1.378 -1.283 1.951
C8 2.419 -0.845 1.211
C9 2.493 -0.767 -0.161
C10 3.682 -0.305 -0.837
Cl11 4.438 -1.715 -1.748
C12 -1.260 -0.957 -0.495
C13 -2.093 0.000 -1.095
H14 -4.207 2.163 -0.681
H15 -3.234 2.207 -2.188
H16 -2.871 3.293 -0.799
H17 -1.733 2.410 1.217
H18 -0.250 0.696 2.254
H19 0.566 -2.520 0.577
H20 -0.335 -2.272 2.109
H21 3.262 -0.565 1.792
H22 1.628 -1.069 -0.770
H23 4.438 -0.022 -0.132
H24 3.494 0.458 -1.562
H25 -1.084 -1.881 -1.047
H26 -2.588 -0.191 -2.069

Forces:
C1 1.157 0.791 -1.424
C2 -0.539 -0.874 -0.526
C3 0.389 -3.073 -1.529
C4 0.371 1.762 1.503
C5 -0.049 -1.036 -1.538
C6 -2.281 -2.076 1.009
O7 1.845 0.962 1.005
C8 -0.199 -0.069 -2.550
C9 -2.026 -0.653 1.974
C10 0.804 -0.889 -0.158
Cl11 -0.113 0.397 -0.005
C12 -0.492 0.373 -1.015
C13 0.286 0.484 0.545
H14 -0.614 -0.208 0.219
H15 -0.009 -0.013 1.442
H16 -0.229 -0.414 -0.141
H17 -0.254 2.345 1.281
H18 -0.477 0.013 -0.616
H19 -0.191 0.257 -0.173
H20 0.880 0.600 -1.138
H21 0.407 0.175 0.625
H22 0.512 0.241 0.290
H23 0.387 0.390 0.203
H24 0.038 0.343 -0.437
H25 0.006 0.076 0.346
H26 0.390 0.097 0.809

OCC#CCc1ccncc1:

Energy above the relaxed shape: 0.687 eV

Positions:
O1 -0.485 3.281 2.282
C2 -0.399 2.056 2.992
C3 0.163 0.970 2.186
C4 0.607 0.092 1.487
C5 1.136 -0.964 0.623
C6 0.446 -0.980 -0.720
C7 -0.712 -1.860 -0.858
C8 -1.276 -1.749 -2.198
N9 -0.861 -0.981 -3.208
C10 0.206 -0.212 -2.977
C11 0.886 -0.177 -1.766
H12 -0.925 3.106 1.449
H13 -1.379 1.756 3.371
H14 0.242 2.251 3.849
H15 2.207 -0.813 0.483
H16 1.007 -1.929 1.115
H17 -1.054 -2.426 -0.173
H18 -2.139 -2.370 -2.399
H19 0.535 0.404 -3.803
H20 1.746 0.468 -1.643

Forces:
O1 0.008 0.005 0.008
C2 -0.024 0.013 0.006
C3 0.007 -0.024 -0.024
C4 0.007 0.009 0.021
C5 0.200 0.150 0.032
C6 -1.677 -1.717 0.845
C7 4.072 6.752 -8.121
C8 -0.024 -0.938 2.161
N9 0.110 -0.129 0.522
C10 0.061 0.035 0.012
C11 -0.378 -0.312 0.012
H12 -0.004 -0.004 -0.010
H13 0.011 -0.005 -0.004
H14 0.005 0.004 0.008
H15 0.038 0.002 0.042
H16 0.014 0.027 -0.013
H17 -2.323 -3.860 4.667
H18 -0.086 0.024 -0.215
H19 -0.007 0.001 -0.005
H20 -0.013 -0.031 0.056

O=[N+]([O-])c1ccnc(C(F)(F)F)n1:

Energy above the relaxed shape: 0.495 eV

Positions:
O1 -0.449 3.014 -0.925
N2 -1.043 1.978 -1.320
O3 -1.915 1.933 -2.116
C4 -0.593 0.660 -0.659
C5 -1.289 -0.446 -1.114
C6 -0.820 -1.588 -0.503
N7 0.169 -1.576 0.422
C8 0.689 -0.398 0.699
C9 1.866 -0.390 1.691
F10 1.302 0.040 2.895
F11 2.335 -1.555 1.898
F12 2.749 0.537 1.338
N13 0.373 0.757 0.177
H14 -2.056 -0.458 -1.816
H15 -1.230 -2.558 -0.686

Forces:
O1 -1.019 -1.819 -0.755
N2 3.112 1.808 2.890
O3 -1.695 -0.283 -1.602
C4 -1.937 1.879 -2.328
C5 1.710 -0.485 1.637
C6 0.488 -0.373 0.929
N7 -0.538 -0.190 -0.443
C8 1.530 -1.353 0.483
C9 -3.066 2.507 0.912
F10 0.778 -0.306 -0.906
F11 1.433 -1.194 0.002
F12 0.336 -0.868 0.186
N13 0.093 0.729 0.233
H14 -1.000 0.307 -0.979
H15 -0.225 -0.359 -0.259